## Calculated bond strengths (isolated molecules, 298.15 K, ±2 kJ/mol)

### NC(=O)C=CCBr

bond: radicals formed; bond dissociation enthalpy (kJ/mol)
C-N: amino radical ([NH2]) + O=[C]C=CCBr; 411.6
C-C: N[C]=O + [CH]=CCBr; 416.3
C-C: [CH]=CC(N)=O + [CH2]Br; 420.7
C-Br: [CH2]C=CC(N)=O + bromine atom ([Br]); 224.3
N-H: [NH]C(=O)C=CCBr + hydrogen atom ([H]); 466.5
C-H: NC(=O)[C]=CCBr + hydrogen atom ([H]); 460.9
C-H: NC(=O)C=[C]CBr + hydrogen atom ([H]); 455.1
C-H: NC(=O)C=C[CH]Br + hydrogen atom ([H]); 347.0

### Brc1cc2cccc(Cc3ccccc3)c2[nH]1

C-Br: bromine atom ([Br]) + [c]1cc2cccc(Cc3ccccc3)c2[nH]1; 363.5
C-C: Brc1cc2ccc[c]c2[nH]1 + benzyl radical ([CH2]c1ccccc1); 394.6
C-C: [CH2]c1cccc2cc(Br)[nH]c12 + phenyl radical ([c]1ccccc1); 384.1
C-H: Brc1[c]c2cccc(Cc3ccccc3)c2[nH]1 + hydrogen atom ([H]); 505.9
C-H: Brc1cc2[c]ccc(Cc3ccccc3)c2[nH]1 + hydrogen atom ([H]); 474.8
C-H: Brc1cc2c[c]cc(Cc3ccccc3)c2[nH]1 + hydrogen atom ([H]); 472.8
C-H: Brc1cc2cc[c]c(Cc3ccccc3)c2[nH]1 + hydrogen atom ([H]); 472.9
C-H: Brc1cc2cccc([CH]c3ccccc3)c2[nH]1 + hydrogen atom ([H]); 351.7
C-H: Brc1cc2cccc(Cc3[c]cccc3)c2[nH]1 + hydrogen atom ([H]); 471.0
C-H: Brc1cc2cccc(Cc3c[c]ccc3)c2[nH]1 + hydrogen atom ([H]); 471.2
C-H: Brc1cc2cccc(Cc3cc[c]cc3)c2[nH]1 + hydrogen atom ([H]); 472.9
N-H: BrC1=Cc2cccc(Cc3ccccc3)c2[N]1 + hydrogen atom ([H]); 377.9

### O=CC1COC(C(F)(F)F)C1

C-C: formyl radical ([CH]=O) + FC(F)(F)C1C[CH]CO1; 341.8
C-C: O=CC1C[CH]OC1 + F[C](F)F; 398.3
C-F: O=CC1COC([C](F)F)C1 + fluorine atom ([F]); 535.0
C-H: O=[C]C1COC(C(F)(F)F)C1 + hydrogen atom ([H]); 377.0
C-H: O=C[C]1COC(C(F)(F)F)C1 + hydrogen atom ([H]); 373.8
C-H: O=CC1[CH]OC(C(F)(F)F)C1 + hydrogen atom ([H]); 395.7
C-H: O=CC1CO[C](C(F)(F)F)C1 + hydrogen atom ([H]); 401.3
C-H: O=CC1[CH]C(C(F)(F)F)OC1 + hydrogen atom ([H]); 419.4